**Isomers (computed, isolated molecules, 298.15 K, machine-learned potential, ±0.4 kcal/mol)**

**C19H31NO3S**

isomer                                                                   ΔH relative to the lowest isomer listed (kcal/mol)
C#C[C@@H]1CC[C@H](CO)[C@@]2([C@H](OC)[C@@H]3CCCC[C@H]3S)NCOC[C@H]12      15.7
C#C[C@@H]1CC[C@@H](CO)[C@@]2([C@@H](OC)[C@@H]3CCCC[C@@H]3S)NCOC[C@@H]12  9.1
C#C[C@@H]1CC[C@H](CO)[C@@]2([C@H](OC)[C@H]3CCCC[C@@H]3S)NCOC[C@H]12      7.4
C#C[C@@H]1CC[C@@H](CO)[C@]2([C@@H](OC)[C@@H]3CCCC[C@H]3S)NCOC[C@H]12     0.0

**C5H8F3NO2**

isomer                     ΔH relative to the lowest isomer listed (kcal/mol)
O=[N+]([O-])CCCCC(F)(F)F   73.2
C/N=C(\COC(F)(F)F)OC       39.7
CO/C(CC(F)(F)F)=N/CO       34.2
CO/C(C)=N/COC(F)(F)F       32.3
NC(=O)C[C@@H](O)CC(F)(F)F  0.0